Calculated positions (Å), a relaxed molecule. Atoms in the order of the SMILES, hydrogens last

**CP(C)[C@H]1CC[C@H](c2ccncc2)C1=O**

Bonds of each atom but hydrogen, with their lengths:
C1: P2 1.84, H16 1.09, H17 1.09, H18 1.10
P2: C1 1.84, C3 1.83, C4 1.86
C3: P2 1.83, H19 1.09, H20 1.09, H21 1.09
C4: P2 1.86, C5 1.53, C14 1.52, H22 1.10
C5: C4 1.53, C6 1.54, H23 1.09, H24 1.09
C6: C5 1.54, C7 1.53, H25 1.09, H26 1.09
C7: C6 1.53, C8 1.50, C14 1.53, H27 1.10
C8: C7 1.50, C9 1.39, C13 1.39
C9: C8 1.39, C10 1.39, H28 1.08
C10: C9 1.39, N11 1.34, H29 1.08
N11: C10 1.34, C12 1.34
C12: N11 1.34, C13 1.38, H30 1.09
C13: C8 1.39, C12 1.38, H31 1.09
C14: C4 1.52, C7 1.53, O15 1.21
O15: C14 1.21

C7 [C@H]: H27, C8, C14 anticlockwise seen from C6

atom	x (Å)	y (Å)	z (Å)
C1	1.71	0.04	2.63
P2	2.23	1.57	1.75
C3	1.10	2.76	2.56
C4	1.38	1.32	0.11
C5	2.17	0.37	-0.80
C6	1.10	-0.43	-1.56
C7	0.00	-0.63	-0.51
C8	-1.32	-1.10	-1.04
C9	-2.15	-0.25	-1.77
C10	-3.35	-0.74	-2.26
N11	-3.77	-2.00	-2.09
C12	-2.97	-2.80	-1.38
C13	-1.76	-2.40	-0.84
C14	-0.01	0.72	0.20
O15	-0.98	1.23	0.71
H16	2.09	0.10	3.65
H17	0.63	-0.08	2.67
H18	2.17	-0.84	2.16
H19	1.18	3.73	2.08
H20	0.06	2.44	2.53
H21	1.42	2.88	3.60
H22	1.28	2.32	-0.33
H23	2.77	-0.31	-0.20
H24	2.85	0.90	-1.46
H25	1.48	-1.36	-1.97
H26	0.70	0.16	-2.39
H27	0.37	-1.35	0.23
H28	-1.89	0.78	-1.94
H29	-4.01	-0.10	-2.83
H30	-3.32	-3.82	-1.24
H31	-1.16	-3.11	-0.28